Distorted molecules: calculated positions (bohr) and forces (hartree/bohr, ±0.00018); atoms in the order of the SMILES, hydrogens last

CO/C(COC(C)=O)=N\CC(F)F

Energy above the relaxed shape: 0.0107 hartree

{"atoms": ["C", "O", "C", "C", "O", "C", "C", "O", "N", "C", "C", "F", "F", "H", "H", "H", "H", "H", "H", "H", "H", "H", "H", "H"],
 "positions": [[-4.433, 0.302, -0.633], [-2.372, 1.528, 0.826], [-0.255, 0.169, 1.199], [0.28, -2.162, -0.291], [0.45, -1.364, -2.93], [0.878, -3.383, -4.482], [1.175, -2.514, -7.171], [0.909, -5.553, -3.828], [1.37, 0.964, 2.762], [0.769, 3.233, 4.234], [2.56, 3.372, 6.403], [2.258, 5.584, 7.691], [1.972, 1.502, 8.135], [-5.079, -1.393, 0.339], [-3.796, -0.065, -2.488], [-5.884, 1.721, -0.663], [-1.257, -3.507, -0.19], [2.01, -3.017, 0.371], [-0.408, -1.265, -7.699], [3.009, -1.388, -7.243], [1.267, -4.051, -8.485], [1.086, 4.927, 3.195], [-1.14, 3.258, 4.932], [4.638, 3.168, 5.885]],
 "forces": [[0.0149, 0.0165, 0.0312], [-0.0267, -0.0183, -0.0184], [0.0057, 0.0141, 0.0071], [-0.011, 0.0096, -0.012], [0.0105, -0.0209, 0.0085], [-0.0096, 0.006, -0.0164], [0.0178, 0.0307, 0.005], [0.0021, 0.0019, 0.0098], [0.0074, 0.0037, 0.0093], [0.0092, -0.0174, -0.0032], [0.0231, -0.0146, 0.0214], [0.0003, -0.0006, -0.0069], [0.0065, 0.0074, -0.011], [0.0005, 0.0016, -0.0012], [0.0061, -0.0064, -0.0186], [-0.0067, 0.0024, 0.0005], [-0.0014, -0.005, 0.0038], [0.0033, 0.0002, -0.0015], [0.0095, -0.0029, 0.0036], [-0.0253, -0.0123, -0.0029], [0.0016, -0.0095, -0.001], [-0.0002, 0.0129, -0.0161], [-0.009, -0.0007, 0.0036], [-0.0287, 0.0015, 0.0054]]}

Bond to hydrogen, length, relaxed length, force on H away from its neighbour:
C1–H14 2.058 2.058 -0.0020
C1–H15 1.995 2.054 0.0204
C1–H16 2.030 2.048 0.0065
C4–H17 2.045 2.059 0.0045
C4–H18 2.040 2.050 0.0022
C7–H19 2.084 2.056 -0.0099
C7–H20 2.153 2.056 -0.0279
C7–H21 2.024 2.047 0.0079
C10–H22 2.012 2.064 0.0191
C10–H23 2.033 2.061 0.0097
C11–H24 2.151 2.056 -0.0292

FCO/C=C\CCl

Energy above the relaxed shape: 0.0778 hartree

{"atoms": ["F", "C", "O", "C", "C", "C", "Cl", "H", "H", "H", "H", "H", "H"],
 "positions": [[3.454, 2.168, 3.947], [0.873, 1.757, 3.722], [0.309, 0.321, 1.788], [0.126, 1.357, -0.419], [-0.14, -0.089, -2.794], [-0.782, -2.645, -2.532], [-3.86, -3.137, -3.801], [-0.097, 3.598, 3.672], [0.247, 0.698, 5.795], [0.757, 3.167, -0.57], [-0.196, 1.018, -4.261], [-0.596, -3.772, -0.978], [0.337, -3.761, -3.795]],
 "forces": [[-0.0088, 0.0, -0.0074], [-0.0086, 0.0095, 0.1128], [-0.0125, -0.0641, 0.0136], [-0.0027, -0.0628, -0.1355], [0.0176, 0.0454, 0.2071], [-0.0057, -0.0385, -0.0744], [-0.0196, -0.0057, -0.0011], [0.0079, -0.003, -0.0024], [0.0167, 0.0266, -0.065], [0.0105, 0.0556, -0.0021], [-0.0042, 0.0468, -0.0878], [-0.0006, -0.0045, 0.0595], [0.01, -0.0053, -0.0174]]}

Bond to hydrogen, length, relaxed length, force on H away from its neighbour:
C2–H8 2.082 2.061 -0.0063
C2–H9 2.411 2.049 -0.0719
C4–H10 1.923 2.047 0.0559
C5–H11 1.839 2.040 0.0984
C6–H12 1.929 2.047 0.0505
C6–H13 2.023 2.051 0.0193